Relaxed molecules, computed positions (Å). Atoms in the order of the SMILES, hydrogens last

{"atoms": ["C", "C", "C", "C", "F", "F", "F", "P", "O", "O", "O", "H", "H", "H", "H", "H", "H", "H", "H"],
 "positions": [[0.94, 0.21, 1.46], [-0.2, 0.04, 0.45], [0.12, -0.91, -0.71], [0.23, -2.35, -0.3], [-0.85, -2.76, 0.39], [0.33, -3.15, -1.37], [1.3, -2.6, 0.47], [-0.67, 1.66, -0.18], [-0.99, 2.69, 0.81], [0.55, 2.02, -1.13], [-1.87, 1.32, -1.17], [1.86, 0.51, 0.95], [0.68, 0.97, 2.19], [1.13, -0.72, 1.98], [-1.1, -0.32, 0.96], [-0.67, -0.87, -1.46], [1.06, -0.63, -1.19], [0.74, 2.96, -1.11], [-2.59, 1.95, -1.06]]}

SMILES: C[C@H](CC(F)(F)F)P(=O)(O)O

{"atoms": ["F", "C", "C", "C", "C", "N", "C", "C", "C", "C", "C", "C", "C", "C", "C", "C", "C", "H", "H", "H", "H", "H", "H", "H", "H", "H", "H", "H", "H", "H", "H"],
 "positions": [[2.61, -0.39, -4.64], [1.66, -0.13, -3.72], [0.49, 0.48, -4.12], [-0.48, 0.74, -3.16], [-0.28, 0.4, -1.83], [-1.29, 0.59, -0.87], [-1.9, 1.91, -0.76], [-1.0, 1.4, 0.3], [-1.51, 0.89, 1.62], [-0.61, -0.17, 2.19], [-0.63, -1.46, 1.66], [0.24, -2.43, 2.14], [1.16, -2.12, 3.14], [1.19, -0.83, 3.66], [0.32, 0.14, 3.19], [0.92, -0.22, -1.46], [1.9, -0.49, -2.41], [0.35, 0.74, -5.16], [-1.41, 1.21, -3.45], [-1.52, 2.68, -1.42], [-2.97, 1.92, -0.6], [0.0, 1.84, 0.32], [-2.52, 0.49, 1.47], [-1.59, 1.73, 2.32], [-1.34, -1.7, 0.88], [0.21, -3.43, 1.72], [1.84, -2.87, 3.5], [1.9, -0.58, 4.44], [0.34, 1.14, 3.6], [1.07, -0.5, -0.42], [2.83, -0.97, -2.14]]}

SMILES: Fc1ccc(N2C[C@H]2Cc2ccccc2)cc1